Heats of reaction, computed (gas phase, 298.15 K, ±0.6 kcal/mol)

reaction	ΔH (kcal/mol)	Gibbs energy of reaction (kcal/mol)
NNC1(N)NCCO1 + ClCl (chlorine) → NNC1(N)NC(Cl)CO1 + Cl (hydrogen chloride)	-35.6	-34.5
NNC1(N)NCCO1 + ClCl (chlorine) → NNC1(N)NCC(Cl)O1 + Cl (hydrogen chloride)	-34.4	-33.6
NNC1(NCCNCCO)CSCc2sc(N)nc21 + ClCl (chlorine) → NNC1(NC(Cl)CNCCO)CSCc2sc(N)nc21 + Cl (hydrogen chloride)	-31.7	-31.2
NNC1(NCCNCCO)CSCc2sc(N)nc21 → NNC1(NCCNCC=O)CSCc2sc(N)nc21 + [H][H] (hydrogen)	22.8	13.1
NNC1(S)CC(CO)C1 + ClCl (chlorine) → NNC1(S)CC(CO)C1Cl + Cl (hydrogen chloride)	-31.0	-30.9
NNC1(S)CC(CO)C1 → C=C1CC(S)(NN)C1 + O (water)	10.0	-1.8
NNC1(S)CCNCC1 + ClCl (chlorine) → NNC1(S)CCNCC1Cl + Cl (hydrogen chloride)	-31.8	-30.9
NNC1(S)CCNCC1 + ClCl (chlorine) → NNC1(S)CCNC(Cl)C1 + Cl (hydrogen chloride)	-34.0	-33.3
NNC12CCC1CNC2 + ClCl (chlorine) → NNC12CNCC1C(Cl)C2 + Cl (hydrogen chloride)	-30.6	-30.2
NNC12CCC1CNC2 + [H][H] (hydrogen) → CCC1CNCC1NN	-27.8	-21.0